Computed conformers (gas phase, atoms numbered as in the SMILES, hydrogens last, from a machine-learned potential, ±0.1 kcal/mol)

CSc1cccc(OC(C)=O)n1:

{"conformer": "1", "shape": "C1-S2-C3-C4 177°; C6-C7-O8-C9 -111°; C7-O8-C9-C10 -173°", "energy_above_the_lowest_kcal_per_mol": 0.00}
{"conformer": "2", "shape": "C1-S2-C3-C4 -180°; C6-C7-O8-C9 -61°; C7-O8-C9-C10 -178°", "energy_above_the_lowest_kcal_per_mol": 0.35}

CSCO[C@H]1CCC[C@H]1S:

{"conformer": "1", "shape": "C1-S2-C3-O4 60°; S2-C3-O4-C5 67°; C3-O4-C5-C6 81°; C8-C9-S10-H24 61°", "energy_above_the_lowest_kcal_per_mol": 0.00}
{"conformer": "2", "shape": "C1-S2-C3-O4 -64°; S2-C3-O4-C5 -70°; C3-O4-C5-C6 118°; C8-C9-S10-H24 61°", "energy_above_the_lowest_kcal_per_mol": 0.81}
{"conformer": "3", "shape": "C1-S2-C3-O4 -65°; S2-C3-O4-C5 -70°; C3-O4-C5-C6 174°; C8-C9-S10-H24 -58°", "energy_above_the_lowest_kcal_per_mol": 1.06}
{"conformer": "4", "shape": "C1-S2-C3-O4 -64°; S2-C3-O4-C5 -72°; C3-O4-C5-C6 143°; C8-C9-S10-H24 -163°", "energy_above_the_lowest_kcal_per_mol": 1.86}
{"conformer": "5", "shape": "C1-S2-C3-O4 67°; S2-C3-O4-C5 -176°; C3-O4-C5-C6 85°; C8-C9-S10-H24 69°", "energy_above_the_lowest_kcal_per_mol": 2.24}